## Calculated geometry (gas phase, Å, at the energy minimum)

### CC(=O)CNC(=S)NC1CCC1, C8H14N2OS

26
CC(=O)CNC(=S)NC1CCC1 C8H14N2OS
H -0.6906 -2.9723 0.7305
H 0.9592 -2.5768 1.1364
C 0.5709 2.0516 -0.4825
H 0.8778 1.4023 -1.3002
H 1.9538 -4.2892 -0.6842
H -0.5412 3.4184 -1.7854
H -0.0785 -0.4555 -0.3854
H -0.9501 1.4955 2.3519
C -1.0144 3.2472 0.3460
N -0.7441 1.0146 1.4944
H 1.1245 -4.3040 -2.2548
H 0.2786 -4.8080 -0.7651
C -0.0261 3.4337 -0.8271
C 0.5795 -2.6955 -0.9682
C -0.7593 1.7364 0.2500
H 0.6385 4.2916 -0.7926
H 1.3793 2.1368 0.2424
C 1.0044 -4.1177 -1.1926
O 0.5890 -1.8624 -1.8499
H -1.4689 1.2770 -0.4445
H -0.5907 3.6384 1.2713
N -0.1915 -0.9509 0.4862
C -0.4845 -0.3045 1.6308
C 0.1517 -2.3399 0.4374
H -2.0372 3.5976 0.2362
S -0.5302 -1.0643 3.1191

Rotational constants (GHz): 0.996, 0.497, 0.343

### N#Cc1ccc([C@H]2O[C@@H]2c2cccs2)cc1, C13H9NOS

25
N#Cc1ccc([C@H]2O[C@@H]2c2cccs2)cc1 C13H9NOS
C -0.0806 -1.1490 0.8091
C 0.0808 -1.3898 2.2541
H -0.7814 -1.1970 -2.0613
H 0.6009 -1.6765 0.1483
C -0.3732 -1.6197 4.5161
S 1.6207 -1.7501 2.9260
O -1.4244 -1.0889 0.3392
H -0.9378 0.8514 1.0352
H 0.2194 2.5796 -0.3194
H 0.8659 3.4440 -2.5470
C -0.4043 -0.1903 -2.1736
C -0.6536 0.1120 0.2938
H 1.6170 -2.0763 5.3393
C 0.7842 2.1046 -4.8468
H -1.9266 -1.1679 2.9897
C -0.0471 0.2916 -3.4233
H -0.9739 -1.6486 5.4115
C 0.4148 1.6030 -3.5549
H -0.1279 -0.3356 -4.2988
C 0.9726 -1.8493 4.5075
C 0.1497 1.9397 -1.1889
C -0.3034 0.6288 -1.0496
N 1.0839 2.5091 -5.8899
C -0.8886 -1.3545 3.2180
C 0.5127 2.4297 -2.4344

Rotational constants (GHz): 1.740, 0.178, 0.173

### C/N=C(/S)CCCl, C4H8ClNS

15
C/N=C(/S)CCCl C4H8ClNS
C -0.2817 1.0609 0.0408
H -0.5214 1.9585 0.6098
H 0.1343 -0.9605 3.0720
C 1.0871 1.2219 -0.5984
C -0.7063 -1.7489 -0.7153
H 1.3443 0.3611 -1.2087
H 1.8565 1.3701 0.1535
Cl 1.1136 2.6473 -1.6706
C -0.2784 -0.1428 0.9597
S 0.0717 0.3029 2.6365
H -0.6943 -0.9330 -1.4404
H 0.0415 -2.4842 -1.0081
H -1.0408 0.9497 -0.7307
N -0.4493 -1.3621 0.6594
H -1.6768 -2.2409 -0.7595

Rotational constants (GHz): 2.439, 0.927, 0.703

### C=C[C@H](OC/C=C\c1ccc(F)cc1)S(C)(=O)=O, C13H15FO3S

33
C=C[C@H](OC/C=C\c1ccc(F)cc1)S(C)(=O)=O C13H15FO3S
C 0.9108 0.9316 -2.1651
H -0.1652 0.1612 1.0795
C -0.5367 -2.1006 -0.7552
C 0.4665 1.4935 -3.4791
C -0.6341 -1.8301 1.7612
C -0.3493 -2.1811 4.1483
H -1.3175 0.3939 -3.6355
H 0.5156 0.9886 3.2964
C -1.0246 -2.3898 0.4594
C 0.5715 -1.1541 -1.0694
H -0.3113 3.7403 -0.0063
C -0.6631 1.1287 -4.0805
H -1.0980 2.1811 -0.4032
C -0.2051 -0.5092 1.9239
C 0.1708 -0.0267 3.1709
F 0.4549 -0.4167 5.4690
C 0.0960 -0.8759 4.2594
O 2.0323 3.2448 -1.5935
H -1.7920 -3.1549 0.5063
O -0.0134 0.0332 -1.6343
H -0.4039 -2.8066 5.0265
H 1.1628 -0.8975 -0.1913
C -0.7186 -2.6469 2.8940
H -0.9428 1.5598 -5.0300
H 1.1269 2.2330 -3.9122
S 1.1819 2.2722 -0.9694
C -0.4284 2.9606 -0.7551
H 1.2314 -1.5969 -1.8212
H -1.0689 -3.6653 2.7884
H -0.7664 3.3789 -1.6982
H -0.9702 -2.6109 -1.6064
H 1.9143 0.4965 -2.2503
O 1.5740 1.6655 0.2729

Rotational constants (GHz): 0.669, 0.210, 0.170

### CC(=O)C[C@H]1N[C@@H]1O, C5H9NO2

17
CC(=O)C[C@H]1N[C@@H]1O C5H9NO2
C -1.4444 -0.8896 -1.6408
C 0.4084 0.9158 0.8284
H 0.8362 -0.9305 1.6367
C -1.0113 0.5242 0.4712
H 1.4580 -0.4683 -0.5503
O 2.7677 1.0106 -0.0102
H 0.5169 1.9411 1.1579
H -1.4367 1.2854 -0.1827
H -0.7726 -0.2451 -2.2096
H 3.1392 1.1740 0.8611
O -0.8076 -1.8392 0.4486
C -1.0764 -0.8385 -0.1852
C 1.5964 0.2989 0.2013
N 1.2779 -0.0176 1.5731
H -2.4525 -0.4956 -1.7753
H -1.6083 0.4838 1.3840
H -1.3912 -1.9093 -2.0082

Rotational constants (GHz): 3.733, 1.294, 1.229

### Cc1ccc2cc(S)oc2c1, C9H8OS

19
Cc1ccc2cc(S)oc2c1 C9H8OS
H -1.9681 -0.4502 -1.9259
H 1.2857 1.0843 1.5448
H -0.0235 3.1116 1.8192
C 0.1808 -2.3195 -1.0147
H -0.1512 3.7259 0.1737
C 0.6510 -0.4981 0.2291
H -1.6040 3.2629 1.0490
S 2.3170 -3.9247 -0.1466
H -0.2582 -3.0310 -1.6910
H 2.1097 -4.1972 1.1486
O 1.5761 -1.4510 0.5426
C -1.2563 -0.1236 -1.1812
C -0.5606 3.0022 0.8792
C -0.2350 -0.9702 -0.7398
C 1.2580 -2.5476 -0.2246
H -2.1264 1.8117 -0.9621
C -1.3392 1.1452 -0.6348
C -0.4353 1.6034 0.3433
C 0.5795 0.7660 0.7912

Rotational constants (GHz): 3.171, 0.519, 0.449